Reaction energies (calculated, gas phase, 298.15 K, from a machine-learned potential, ±3 kJ/mol)

reaction	type	heat of reaction (kJ/mol)	Gibbs energy of reaction (kJ/mol)
CP(C)c1nonc1C(F)F + chlorine, ClCl = CP(C)c1nonc1C(F)(F)Cl + hydrogen chloride, Cl	chlorination of a saturated carbon	-108.8	-104.3
CP(C)c1nonc1C(F)F + chlorine, ClCl = CP(CCl)c1nonc1C(F)F + hydrogen chloride, Cl	chlorination of a saturated carbon	-109.2	-105.2
O=C(O)CC(=O)OCCO + methane, C = CCOC(=O)CC(=O)O + methanol, CO	exchange of groups with methane	30.3	19.5
O=C(O)CC(=O)OCCO + water, O = malonic acid, O=C(O)CC(=O)O + ethylene glycol, OCCO	hydrolysis of the C(=O)-O bond	25.5	16.9
O=CC(CO)CO + hydrogen peroxide, OO = O=C(O)C(CO)CO + water, O	oxidation of the C(=O)-H group with hydrogen peroxide	-371.5	-365.2
O=CC(CO)CO + methane, C = acetaldehyde, CC=O + OCCCO	exchange of groups with methane	22.4	10.3
O=C(O)C(CCBr)CC(F)(F)F + methanol, CO = COC(=O)C(CCBr)CC(F)(F)F + water, O	esterification with methanol	-22.9	-16.0
O=C(O)C(CCBr)CC(F)(F)F + chlorine, ClCl = O=C(O)C(Cl)(CCBr)CC(F)(F)F + hydrogen chloride, Cl	chlorination of a saturated carbon	-100.6	-95.4
O=[N+]([O-])Cc1nnno1 + methane, C = nitromethane, C[N+](=O)[O-] + Cc1nnno1	exchange of groups with methane	-30.8	-42.0
O=[N+]([O-])Cc1nnno1 + 3 hydrogen, [H][H] = NCc1nnno1 + 2 water, O	reduction of the nitro group with hydrogen	-472.5	-458.8
C=CC(=O)CC1CO1 + water, O = C=CC(O)(O)CC1CO1	hydration of the carbonyl group	-26.6	23.5
C=CC(=O)CC1CO1 + hydrogen chloride, Cl = CC(Cl)C(=O)CC1CO1	addition of hydrogen chloride to the C=C bond	-63.1	-18.4
O=Cc1nc(C2CC2)co1 + methylamine, CN = CN=Cc1nc(C2CC2)co1 + water, O	imine formation with methylamine	-40.7	-35.0
O=Cc1nc(C2CC2)co1 + hydrogen, [H][H] = OCc1nc(C2CC2)co1	hydrogenation of the C=O bond	-86.4	-51.5
Cc1cnsc1C(F)(F)CC(=O)C1CCCCC1 + chlorine, ClCl = Cc1cnsc1C(F)(F)CC(=O)C1CCC(Cl)CC1 + hydrogen chloride, Cl	chlorination of a saturated carbon	-133.3	-128.9
Cc1cnsc1C(F)(F)CC(=O)C1CCCCC1 + hydroxylamine, NO = Cc1cnsc1C(F)(F)CC(=NO)C1CCCCC1 + water, O	oxime formation	-46.6	-38.8